Relaxed molecules: computed positions (Å); atoms in the order of the SMILES, hydrogens last

26
C12H12Cl2
Cl -2.60 -2.67 -0.19
C -0.87 -3.06 0.07
C -0.13 -3.06 -1.23
C 1.33 -2.69 -1.22
C 0.33 -1.75 -1.83
C -0.05 -0.47 -1.20
C 0.68 0.18 -0.28
C 0.28 1.41 0.40
C -1.07 1.79 0.53
C -1.42 2.97 1.16
C -0.42 3.79 1.69
Cl -0.86 5.26 2.49
C 0.91 3.43 1.59
C 1.25 2.25 0.95
H -0.84 -4.03 0.56
H -0.48 -2.30 0.74
H -0.44 -3.83 -1.93
H 2.00 -3.23 -1.88
H 1.76 -2.41 -0.27
H 0.30 -1.74 -2.92
H -1.00 -0.06 -1.51
H 1.66 -0.21 -0.02
H -1.84 1.14 0.15
H -2.46 3.25 1.27
H 1.67 4.07 2.01
H 2.29 1.96 0.87

Bonds of each atom but hydrogen, with their lengths:
Cl1: C2 1.79
C2: Cl1 1.79, C3 1.50, H15 1.09, H16 1.09
C3: C2 1.50, C4 1.51, C5 1.51, H17 1.09
C4: C3 1.51, C5 1.50, H18 1.08, H19 1.08
C5: C3 1.51, C4 1.50, C6 1.48, H20 1.09
C6: C5 1.48, C7 1.34, H21 1.08
C7: C6 1.34, C8 1.46, H22 1.09
C8: C7 1.46, C9 1.41, C14 1.40
C9: C8 1.41, C10 1.38, H23 1.08
C10: C9 1.38, C11 1.40, H24 1.08
C11: C10 1.40, Cl12 1.73, C13 1.38
Cl12: C11 1.73
C13: C11 1.38, C14 1.38, H25 1.08
C14: C8 1.40, C13 1.38, H26 1.08

Double bond: C6=C7
Aromatic bonds: C8:C9, C8:C14, C9:C10, C10:C11, C11:C13, C13:C14

SMILES: ClC[C@@H]1C[C@@H]1/C=C/c1ccc(Cl)cc1

---

14
C4H7FOS
C 1.26 2.04 0.54
C 0.20 1.31 -0.24
S -0.72 1.96 -1.42
O 0.13 0.05 0.18
C -0.80 -0.82 -0.46
C -0.65 -2.18 0.17
F 0.56 -2.74 -0.18
H 1.02 1.99 1.60
H 2.22 1.55 0.38
H 1.31 3.08 0.22
H -1.81 -0.44 -0.33
H -0.58 -0.86 -1.53
H -1.45 -2.83 -0.19
H -0.69 -2.11 1.26

Bonds of each atom but hydrogen, with their lengths:
C1: C2 1.50, H8 1.09, H9 1.09, H10 1.09
C2: C1 1.50, S3 1.63, O4 1.33
S3: C2 1.63
O4: C2 1.33, C5 1.43
C5: O4 1.43, C6 1.51, H11 1.09, H12 1.09
C6: C5 1.51, F7 1.38, H13 1.09, H14 1.09
F7: C6 1.38

Double bond: C2=S3

SMILES: CC(=S)OCCF

---

33
C12H15F3O3
O -2.82 -0.15 0.60
C -3.39 1.14 0.77
C -3.46 1.93 -0.53
C -2.10 2.40 -1.00
O -1.28 1.25 -1.23
C 0.07 1.55 -1.45
O 0.70 2.11 -0.33
C 0.64 1.29 0.84
C 1.27 -0.07 0.64
C 2.58 -0.17 0.17
C 3.16 -1.41 -0.01
C 2.44 -2.56 0.28
C 3.04 -3.92 0.09
F 2.35 -4.65 -0.79
F 3.05 -4.62 1.23
F 4.30 -3.87 -0.35
C 1.14 -2.47 0.75
C 0.55 -1.22 0.93
H -2.13 -0.05 -0.06
H -4.39 0.98 1.16
H -2.83 1.71 1.51
H -4.08 2.82 -0.38
H -3.93 1.33 -1.30
H -1.63 3.03 -0.23
H -2.17 2.98 -1.92
H 0.53 0.60 -1.73
H 0.18 2.29 -2.24
H 1.18 1.85 1.59
H -0.39 1.17 1.17
H 3.13 0.73 -0.06
H 4.18 -1.49 -0.38
H 0.58 -3.37 0.98
H -0.47 -1.15 1.28

Bonds of each atom but hydrogen, with their lengths:
O1: C2 1.42, H19 0.96
C2: O1 1.42, C3 1.52, H20 1.09, H21 1.09
C3: C2 1.52, C4 1.51, H22 1.09, H23 1.08
C4: C3 1.51, O5 1.43, H24 1.10, H25 1.09
O5: C4 1.43, C6 1.40
C6: O5 1.40, O7 1.40, H26 1.09, H27 1.09
O7: C6 1.40, C8 1.43
C8: O7 1.43, C9 1.51, H28 1.08, H29 1.09
C9: C8 1.51, C10 1.40, C18 1.39
C10: C9 1.40, C11 1.38, H30 1.08
C11: C10 1.38, C12 1.39, H31 1.09
C12: C11 1.39, C13 1.50, C17 1.39
C13: C12 1.50, F14 1.34, F15 1.34, F16 1.34
F14: C13 1.34
F15: C13 1.34
F16: C13 1.34
C17: C12 1.39, C18 1.39, H32 1.08
C18: C9 1.39, C17 1.39, H33 1.08

Aromatic bonds: C9:C10, C9:C18, C10:C11, C11:C12, C12:C17, C17:C18

SMILES: OCCCOCOCc1ccc(C(F)(F)F)cc1

---

18
C6H8F2N2
C 2.09 1.05 -0.73
N 1.39 -0.17 -0.34
C 0.13 -0.13 -0.17
C -0.74 1.11 -0.32
C -1.35 1.15 -1.65
N -1.81 1.16 -2.71
C -0.58 -1.40 0.23
C -0.57 -1.55 1.73
F -1.21 -0.49 2.31
F -1.25 -2.67 2.08
H 3.12 0.79 -0.98
H 1.63 1.52 -1.61
H 2.11 1.77 0.09
H -1.54 1.09 0.42
H -0.17 2.02 -0.17
H -1.61 -1.40 -0.11
H -0.05 -2.25 -0.20
H 0.43 -1.61 2.15

Bonds of each atom but hydrogen, with their lengths:
C1: N2 1.46, H11 1.09, H12 1.10, H13 1.09
N2: C1 1.46, C3 1.27
C3: N2 1.27, C4 1.52, C7 1.51
C4: C3 1.52, C5 1.46, H14 1.09, H15 1.08
C5: C4 1.46, N6 1.16
N6: C5 1.16
C7: C3 1.51, C8 1.51, H16 1.08, H17 1.09
C8: C7 1.51, F9 1.37, F10 1.36, H18 1.09
F9: C8 1.37
F10: C8 1.36

Double bond: N2=C3
Triple bond: C5#N6

SMILES: C/N=C(\CC#N)CC(F)F